# Conformers of COC(=O)C(C)(C)Cc1ccccc1 (calculated, isolated molecules, atoms numbered as in the SMILES, hydrogens last, ±0.4 kJ/mol)

conformer,shape,energy above the lowest (kJ/mol)
1,C1-O2-C3-O4 2°; O2-C3-C5-C6 -127°; C3-C5-C8-C9 -60°; C5-C8-C9-C10 -91°,0.0
2,C1-O2-C3-O4 -1°; O2-C3-C5-C6 121°; C3-C5-C8-C9 63°; C5-C8-C9-C10 -86°,0.1
3,C1-O2-C3-O4 0°; O2-C3-C5-C6 -10°; C3-C5-C8-C9 65°; C5-C8-C9-C10 -87°,0.5
4,C1-O2-C3-O4 -1°; O2-C3-C5-C6 -178°; C3-C5-C8-C9 -60°; C5-C8-C9-C10 -93°,0.7
5,C1-O2-C3-O4 0°; O2-C3-C5-C6 -56°; C3-C5-C8-C9 180°; C5-C8-C9-C10 -90°,4.3